**Calculated geometry (gas phase, Å, at the energy minimum)**

CCN(C=O)CC(=O)O, C5H9NO3

18
CCN(C=O)CC(=O)O C5H9NO3
H -0.758 0.809 -1.957
H 0.934 -1.069 1.783
H 1.596 0.942 -1.687
C 0.354 1.816 0.137
H -0.167 -1.981 0.750
C -0.524 0.034 -1.226
O 0.691 -1.922 -1.893
H -0.782 0.715 2.082
O 0.922 2.330 -0.822
O 1.794 0.007 -1.903
H -0.553 -1.750 2.456
C -0.860 0.008 1.258
H -1.921 -0.194 1.099
H 0.373 2.265 1.136
H -1.351 -0.665 -1.156
C -0.115 -1.277 1.579
N -0.340 0.670 0.070
C 0.706 -0.736 -1.704

Rotational constants (GHz): 1.863, 1.616, 1.011

O=C(CO)NCC1CCC1, C7H13NO2

23
O=C(CO)NCC1CCC1 C7H13NO2
H 0.424 -1.253 0.467
C -1.613 -1.962 0.795
N 0.141 1.423 0.047
C -0.597 -0.920 0.279
H -0.264 -1.326 -1.932
H 3.563 1.983 0.849
C 2.280 2.489 -0.445
H -0.148 1.815 -0.831
C -1.591 -2.608 -0.608
O 1.910 1.042 1.409
O 3.585 2.530 0.050
H 2.274 2.114 -1.473
H -2.578 -1.493 0.996
C -0.753 0.511 0.741
C -1.029 -1.280 -1.161
H -0.543 0.592 1.807
H -1.836 -0.625 -1.497
C 1.426 1.576 0.422
H -2.531 -2.970 -1.016
H -1.776 0.848 0.567
H -0.849 -3.403 -0.665
H 1.836 3.489 -0.449
H -1.330 -2.572 1.649

Rotational constants (GHz): 3.502, 0.555, 0.540